Computed bonds broken and formed (isolated molecules, 298.15 K, bond dissociation enthalpies in kJ/mol, from a machine-learned potential, ±2 kJ/mol):

CC(C)(C)c1ncc(C2CC2)cn1 + hydrogen bromide, Br → Brc1ncc(C2CC2)cn1 + isobutane, CC(C)C; broken C-C in CC(C)(C)c1ncc(C2CC2)cn1 413.0, Br-H in hydrogen bromide, Br 364.7; formed C-Br in Brc1ncc(C2CC2)cn1 327.0, C-H in isobutane, CC(C)C 404.9; ΔH 777.7 - 731.9 = 45.8 kJ/mol

CC(C)(C)c1ncc(Cl)cn1 + bromine, BrBr → Clc1cnc(Br)nc1 + CC(C)(C)Br; broken C-C in CC(C)(C)c1ncc(Cl)cn1 416.9, Br-Br in bromine, BrBr 192.5; formed C-Br in Clc1cnc(Br)nc1 325.9, C-Br in CC(C)(C)Br 297.3; ΔH 609.4 - 623.2 = -13.8 kJ/mol